# Bond strengths, calculated (isolated molecules, 298.15 K, ±2 kJ/mol)

## C=Cc1ccc(CC)o1

bond: radicals formed, bond dissociation enthalpy (kJ/mol)
C-C: [CH]=C (vinyl radical) + CCc1cc[c]o1, 528.0
C-H: C=Cc1c[c]c(CC)o1 + [H] (hydrogen atom), 501.2
C-H: C=Cc1[c]cc(CC)o1 + [H] (hydrogen atom), 501.0
C-H: [CH]=Cc1ccc(CC)o1 + [H] (hydrogen atom), 472.1
C-C: C=Cc1cc[c]o1 + [CH2]C (ethyl radical), 467.9
C-H: C=[C]c1ccc(CC)o1 + [H] (hydrogen atom), 436.7
C-H: [CH2]Cc1ccc(C=C)o1 + [H] (hydrogen atom), 427.7
C-H: C=Cc1ccc([CH]C)o1 + [H] (hydrogen atom), 343.2
C-C: [CH2]c1ccc(C=C)o1 + [CH3] (methyl radical), 302.3

## C=Cc1ccc(Cl)o1

C-C: [CH]=C (vinyl radical) + Clc1cc[c]o1, 531.5
C-H: C=Cc1c[c]c(Cl)o1 + [H] (hydrogen atom), 507.1
C-H: C=Cc1[c]cc(Cl)o1 + [H] (hydrogen atom), 502.1
C-H: [CH]=Cc1ccc(Cl)o1 + [H] (hydrogen atom), 472.8
C-H: C=[C]c1ccc(Cl)o1 + [H] (hydrogen atom), 437.2
C-Cl: C=Cc1cc[c]o1 + [Cl] (chlorine atom), 423.4

## C=Cc1ccc(N(C)C)o1

C-C: [CH]=C (vinyl radical) + CN(C)c1cc[c]o1, 532.3
C-H: C=Cc1c[c]c(N(C)C)o1 + [H] (hydrogen atom), 503.5
C-H: C=Cc1[c]cc(N(C)C)o1 + [H] (hydrogen atom), 499.8
C-H: [CH]=Cc1ccc(N(C)C)o1 + [H] (hydrogen atom), 471.5
C-N: C=Cc1cc[c]o1 + C[N]C, 439.0
C-H: C=[C]c1ccc(N(C)C)o1 + [H] (hydrogen atom), 433.1
C-H: [CH2]N(C)c1ccc(C=C)o1 + [H] (hydrogen atom), 383.1
C-N: C=Cc1ccc([N]C)o1 + [CH3] (methyl radical), 243.3